## Geometry and vibrations, computed (gas phase, Å, at the energy minimum)

### C=C[C@@H](S/C=C\CC(C)=O)B(O)O, C8H13BO3S

Vibrational wavenumbers, cm⁻¹: 44, 51, 54, 85, 101, 126, 138, 148, 160, 187, 196, 242, 279, 353, 362, 421, 429, 473, 511, 531, 550, 634, 651, 661, 708, 758, 782, 786, 829, 858, 899, 927, 960, 972, 978, 1016, 1020, 1036, 1057, 1118, 1154, 1174, 1195, 1203, 1252, 1264, 1321, 1359, 1368, 1383, 1399, 1446, 1463, 1465, 1472, 1483, 1648, 1680, 1757, 3040, 3044, 3062, 3082, 3116, 3140, 3160, 3164, 3171, 3180, 3236, 3677, 3850
Zero-point energy: 5.610 eV
Entropy at 298.15 K (vibrations below 60 cm^-1 counted as 60): 515.5 J/(mol K)
Rotational constants (GHz): 0.925, 0.581, 0.427

26
C=C[C@@H](S/C=C\CC(C)=O)B(O)O C8H13BO3S
B -1.7936 -1.0029 0.9177
O -2.7910 -1.9056 0.7137
H -0.6466 -3.4974 -0.0624
C 2.1221 0.8700 -1.1037
H 1.7078 -2.7248 1.7481
H -1.5711 2.2324 -1.3844
O -2.0854 0.2035 1.4664
C -1.1187 2.8287 -0.5918
C 1.6349 -0.3739 -1.1135
H -3.6410 -1.5575 0.9926
H 1.8851 2.9910 -0.9670
H -1.8147 2.9307 0.2347
C -0.3160 -1.3952 0.4824
H -1.3169 0.7893 1.5264
H 3.1963 0.9974 -1.0581
H 1.2446 -4.4214 1.1757
S -0.0901 -0.7053 -1.2135
O 0.2777 1.7094 0.9808
H -0.8829 3.8082 -1.0098
C 0.0113 -2.8492 0.5037
H 0.8483 2.2437 -2.1592
H 0.3874 -0.8354 1.1023
H 2.2921 -1.2319 -1.0477
C 0.1431 2.1490 -0.1450
C 1.0447 -3.3598 1.1746
C 1.2723 2.1072 -1.1630

### C=C[C@@H](S/C=C/CC(C)=O)C(=C)C, C11H16OS

Vibrational wavenumbers, cm⁻¹: 20, 27, 35, 44, 73, 74, 107, 139, 151, 167, 199, 238, 267, 301, 328, 361, 392, 408, 421, 468, 517, 535, 604, 644, 690, 772, 799, 829, 843, 883, 920, 925, 934, 951, 966, 995, 1012, 1026, 1027, 1043, 1071, 1094, 1156, 1164, 1200, 1255, 1259, 1274, 1312, 1315, 1320, 1345, 1394, 1417, 1451, 1461, 1470, 1480, 1486, 1488, 1500, 1663, 1685, 1700, 1776, 3023, 3034, 3037, 3051, 3100, 3108, 3115, 3133, 3134, 3139, 3156, 3162, 3163, 3165, 3234, 3246
Zero-point energy: 6.563 eV
Entropy at 298.15 K (vibrations below 60 cm^-1 counted as 60): 540.1 J/(mol K)
Rotational constants (GHz): 1.457, 0.307, 0.271

29
C=C[C@@H](S/C=C/CC(C)=O)C(=C)C C11H16OS
H 1.2678 -3.7415 -1.6593
H 0.1028 -1.3227 -4.2244
C 0.3302 -1.1233 1.8569
H 1.2629 0.1544 -1.1972
C 0.2781 -1.4742 -3.1602
S -0.5745 1.6007 -0.5304
C 0.0939 1.2506 1.1487
H 0.1995 -2.7191 -0.7065
H 0.2227 4.5081 2.3663
H -0.3629 -4.3247 -1.2568
C 0.4209 3.7368 1.6257
H -1.4361 1.4037 3.4159
C 0.2090 0.3064 -1.4102
H -1.5143 -0.1313 1.7243
C -0.4077 -0.4139 -2.3494
H 1.4058 -1.0750 1.7432
C -0.9890 2.3379 3.1115
H -1.4650 -0.2607 -2.5347
H 1.5016 3.6159 1.5306
C -0.2190 2.4397 2.0264
H -1.1782 3.2041 3.7298
O -1.1348 -3.3706 -3.4732
H -0.0949 -2.0639 2.1765
C 0.2259 -3.4503 -1.5152
H 0.0543 4.0776 0.6580
C -0.4378 -0.0605 1.6209
H 1.3508 -1.4542 -2.9623
H 1.1804 1.1855 1.0336
C -0.2927 -2.8357 -2.7883

### C=C[C@@H](S/C=C\CC(C)=O)C(C)(C)C, C12H20OS

Vibrational wavenumbers, cm⁻¹: 14, 32, 37, 54, 56, 80, 110, 145, 160, 209, 211, 236, 241, 260, 271, 296, 323, 350, 361, 390, 411, 435, 441, 504, 519, 560, 594, 648, 710, 759, 797, 814, 818, 914, 917, 935, 951, 952, 954, 964, 975, 994, 1016, 1042, 1045, 1054, 1073, 1152, 1167, 1193, 1236, 1254, 1267, 1277, 1280, 1302, 1316, 1335, 1372, 1395, 1403, 1408, 1434, 1459, 1468, 1479, 1486, 1487, 1489, 1491, 1510, 1512, 1523, 1650, 1683, 1772, 3028, 3030, 3031, 3036, 3041, 3044, 3101, 3105, 3109, 3111, 3114, 3118, 3120, 3122, 3140, 3158, 3163, 3164, 3179, 3236
Zero-point energy: 7.971 eV
Entropy at 298.15 K (vibrations below 60 cm^-1 counted as 60): 563.6 J/(mol K)
Rotational constants (GHz): 1.173, 0.287, 0.251

34
C=C[C@@H](S/C=C\CC(C)=O)C(C)(C)C C12H20OS
C 0.9478 0.5427 0.6627
H 2.3329 0.8011 3.0532
H -0.7906 2.7430 2.6977
C 3.1995 -0.4371 0.2418
C -3.2062 -0.7147 -2.6383
H -1.1805 -0.3024 2.3338
C -1.1205 -2.2232 -2.6221
O -2.6631 -2.1780 -4.4408
H 1.3587 1.3749 0.0838
S -0.4617 -0.1165 -0.3095
C -0.2857 0.0598 2.8401
H 1.6993 -1.4200 1.3242
H 1.3312 2.1002 3.7110
C -0.4883 2.2957 1.7503
H -0.8266 -3.1728 -3.0650
C 1.6604 1.6163 2.7911
C -2.3728 -1.7499 -3.3463
C 0.3370 -0.3167 -1.8527
H -0.5926 0.4954 3.7915
H -3.6182 -1.1480 -1.7259
H -1.3404 -2.3612 -1.5612
H 3.5035 0.4411 -0.3135
C 1.9867 -0.5238 0.7867
C 0.4451 1.1141 2.0103
H -1.3861 1.9916 1.2149
H 1.1441 0.3774 -2.0523
H 0.4966 -1.1977 -3.7269
C -0.0232 -1.2139 -2.7772
H -4.0113 -0.3816 -3.2851
H 2.2258 2.3451 2.2078
H -2.5860 0.1302 -2.3376
H 3.9178 -1.2384 0.3363
H 0.0145 3.0631 1.1593
H 0.3530 -0.7959 3.0580

### C=C[C@@H](S/C=C/CC(C)=O)C(F)F, C9H12F2OS

Vibrational wavenumbers, cm⁻¹: 21, 32, 41, 57, 69, 76, 103, 134, 174, 192, 225, 248, 285, 312, 364, 382, 385, 421, 534, 543, 597, 620, 754, 780, 814, 829, 848, 897, 922, 946, 987, 989, 1008, 1018, 1044, 1094, 1109, 1159, 1163, 1182, 1223, 1254, 1275, 1310, 1313, 1319, 1330, 1394, 1399, 1411, 1466, 1470, 1479, 1486, 1660, 1688, 1777, 3042, 3051, 3076, 3107, 3113, 3116, 3142, 3145, 3164, 3166, 3181, 3241
Zero-point energy: 5.279 eV
Entropy at 298.15 K (vibrations below 60 cm^-1 counted as 60): 528.5 J/(mol K)
Rotational constants (GHz): 1.619, 0.247, 0.234

25
C=C[C@@H](S/C=C/CC(C)=O)C(F)F C9H12F2OS
C -1.9271 2.3143 -2.4994
C 0.7023 1.4803 -0.7458
C -0.4721 2.6981 -2.5364
H 1.9993 -0.8318 3.6726
H 1.6454 -1.5584 1.3368
H -0.1826 -0.4269 -0.5154
H -1.2464 -2.2021 2.1928
H 1.1592 2.3248 -0.2425
F 0.1446 -1.2814 4.2276
H -2.1420 1.7291 -1.6055
F 1.6064 -2.7813 3.6095
S 0.3128 0.4013 1.7138
H 1.4720 1.8641 -2.7048
C 1.1925 -1.5083 3.3952
H -2.5484 3.2033 -2.5291
C 0.7658 -1.3552 1.9487
C -0.3025 -3.0927 0.5360
H -1.1367 -3.7294 0.2811
H -2.1499 1.6847 -3.3624
C 0.5294 1.5918 -2.2322
C 0.2771 0.4319 -0.0363
H 0.5841 -3.1591 -0.0811
H 0.1752 0.6423 -2.6360
C -0.3570 -2.2659 1.5788
O -0.1015 3.8265 -2.7659

### C=C[C@@H](S/C=C\CC(C)=O)C(F)F, C9H12F2OS

Vibrational wavenumbers, cm⁻¹: 14, 41, 51, 59, 67, 95, 102, 111, 172, 207, 223, 237, 288, 353, 376, 387, 444, 456, 534, 550, 606, 608, 724, 734, 768, 834, 854, 865, 896, 950, 964, 984, 1000, 1016, 1029, 1083, 1098, 1157, 1176, 1194, 1205, 1218, 1268, 1310, 1327, 1340, 1384, 1400, 1416, 1423, 1453, 1466, 1473, 1486, 1663, 1693, 1772, 3037, 3045, 3072, 3086, 3116, 3132, 3149, 3153, 3167, 3174, 3179, 3244
Zero-point energy: 5.279 eV
Entropy at 298.15 K (vibrations below 60 cm^-1 counted as 60): 523.4 J/(mol K)
Rotational constants (GHz): 1.076, 0.470, 0.384

25
C=C[C@@H](S/C=C\CC(C)=O)C(F)F C9H12F2OS
C -0.5837 1.8438 -0.3429
C 1.2629 0.2783 -1.6796
H -1.3264 4.9281 1.0702
H 1.1673 -4.1105 1.3437
H 2.4019 -2.3042 -0.0421
H -1.2103 -0.2332 -0.6843
S 1.2084 1.4912 -0.3957
F -1.0604 0.1606 1.2574
H 0.5521 -2.7448 2.2614
C -0.7962 2.9363 0.6572
C -1.1895 4.1621 0.3214
H 1.1919 0.6505 -2.6940
H -0.6002 2.6837 1.6917
C 1.5019 -1.6891 -0.1244
F -2.6974 0.8947 0.0082
H 1.4650 -1.6804 -2.3259
C 0.2969 -2.5740 0.1470
C 1.4244 -1.0299 -1.4599
H 1.5523 -0.9458 0.6737
H -1.3864 4.4288 -0.7083
C -1.3728 0.5931 0.0039
O -0.6525 -2.6027 -0.6048
C 0.3495 -3.3917 1.4080
H -0.5907 -3.9139 1.5506
H -0.9079 2.1690 -1.3324

### C=C[C@@H](S/C=C\CC(C)=O)S(C)(=O)=O, C9H14O3S2

Vibrational wavenumbers, cm⁻¹: 40, 57, 71, 84, 95, 103, 115, 124, 164, 183, 215, 221, 232, 266, 278, 327, 355, 381, 412, 435, 458, 493, 525, 560, 607, 625, 707, 746, 763, 775, 844, 848, 872, 950, 960, 972, 979, 980, 991, 1018, 1027, 1082, 1155, 1176, 1196, 1210, 1216, 1266, 1272, 1319, 1347, 1350, 1367, 1380, 1399, 1456, 1458, 1459, 1468, 1471, 1487, 1656, 1679, 1761, 3038, 3047, 3057, 3088, 3091, 3123, 3145, 3154, 3162, 3164, 3180, 3183, 3185, 3242
Zero-point energy: 5.973 eV
Entropy at 298.15 K (vibrations below 60 cm^-1 counted as 60): 542.7 J/(mol K)
Rotational constants (GHz): 0.691, 0.509, 0.405

28
C=C[C@@H](S/C=C\CC(C)=O)S(C)(=O)=O C9H14O3S2
H -0.3905 -3.1202 1.7891
C 0.6251 -2.8736 1.4957
H 1.1915 -3.7903 1.3263
O -0.4089 -1.8363 -0.3826
C 1.9814 -0.9370 -1.5737
C -2.0456 2.0734 -1.8610
S 1.5752 1.6546 -0.7373
H 2.1875 -0.7081 0.5406
H -2.2437 1.0440 -2.1299
O 0.4442 0.2907 1.9504
H -0.4322 0.3510 -0.7312
H 1.8970 0.6561 -2.9404
C -1.0723 2.3882 -1.0067
H 2.1084 -1.6434 -2.3864
H -0.8683 3.4167 -0.7374
C 1.9561 -1.4890 -0.1889
C -2.0720 0.7459 1.5683
C 1.8447 0.3507 -1.9042
H 2.7067 -2.2740 -0.0761
S -0.4075 1.3117 1.4056
C 0.6116 -2.0532 0.2383
C -0.1933 1.3566 -0.3843
H -2.7448 1.4605 1.1048
H -2.2530 0.6840 2.6391
O -0.3127 2.6528 1.9032
H -2.6573 2.8381 -2.3168
H -2.1465 -0.2366 1.1070
H 1.1191 -2.3135 2.2882